Bond dissociation enthalpy by substituent, calculated (isolated molecules, 298.15 K, ±2 kJ/mol)

| substituent | molecule | product | bond dissociation enthalpy (kJ/mol) |
| --- | --- | --- | --- |
| tert-butyl | CN(C)c1ccc2cccc(C(C)(C)C)c2c1 | CN(C)c1ccc2cc[c]c(C(C)(C)C)c2c1 + [H] | 458.8 |
| acetyl | CC(=O)c1cccc2ccc(N(C)C)cc12 | CC(=O)c1[c]ccc2ccc(N(C)C)cc12 + [H] | 461.2 |
| isopropyl | CC(C)c1cccc2ccc(N(C)C)cc12 | CC(C)c1[c]ccc2ccc(N(C)C)cc12 + [H] | 465.3 |
| dimethylamino | CN(C)c1ccc2cccc(N(C)C)c2c1 | CN(C)c1ccc2cc[c]c(N(C)C)c2c1 + [H] | 468.8 |
| aminomethyl | CN(C)c1ccc2cccc(CN)c2c1 | CN(C)c1ccc2cc[c]c(CN)c2c1 + [H] | 469.5 |
| ethyl | CCc1cccc2ccc(N(C)C)cc12 | CCc1[c]ccc2ccc(N(C)C)cc12 + [H] | 470.0 |
| cyclopropyl | CN(C)c1ccc2cccc(C3CC3)c2c1 | CN(C)c1ccc2cc[c]c(C3CC3)c2c1 + [H] | 470.2 |
| hydroxymethyl | CN(C)c1ccc2cccc(CO)c2c1 | CN(C)c1ccc2cc[c]c(CO)c2c1 + [H] | 470.5 |
| methoxycarbonyl | COC(=O)c1cccc2ccc(N(C)C)cc12 | COC(=O)c1[c]ccc2ccc(N(C)C)cc12 + [H] | 470.9 |
| methoxy | COc1cccc2ccc(N(C)C)cc12 | COc1[c]ccc2ccc(N(C)C)cc12 + [H] | 471.1 |
| carboxy | CN(C)c1ccc2cccc(C(=O)O)c2c1 | CN(C)c1ccc2cc[c]c(C(=O)O)c2c1 + [H] | 471.4 |
| formyl | CN(C)c1ccc2cccc(C=O)c2c1 | CN(C)c1ccc2cc[c]c(C=O)c2c1 + [H] | 472.4 |
| amino | CN(C)c1ccc2cccc(N)c2c1 | CN(C)c1ccc2cc[c]c(N)c2c1 + [H] | 473.3 |
| mercapto | CN(C)c1ccc2cccc(S)c2c1 | CN(C)c1ccc2cc[c]c(S)c2c1 + [H] | 473.6 |
| acetamido | CC(=O)Nc1cccc2ccc(N(C)C)cc12 | CC(=O)Nc1[c]ccc2ccc(N(C)C)cc12 + [H] | 474.8 |
| bromo | CN(C)c1ccc2cccc(Br)c2c1 | CN(C)c1ccc2cc[c]c(Br)c2c1 + [H] | 474.8 |
| chloro | CN(C)c1ccc2cccc(Cl)c2c1 | CN(C)c1ccc2cc[c]c(Cl)c2c1 + [H] | 477.3 |
| methylsulfonyl | CN(C)c1ccc2cccc(S(C)(=O)=O)c2c1 | CN(C)c1ccc2cc[c]c(S(C)(=O)=O)c2c1 + [H] | 478.6 |
| acetoxy | CC(=O)Oc1cccc2ccc(N(C)C)cc12 | CC(=O)Oc1[c]ccc2ccc(N(C)C)cc12 + [H] | 479.6 |
| fluoro | CN(C)c1ccc2cccc(F)c2c1 | CN(C)c1ccc2cc[c]c(F)c2c1 + [H] | 481.8 |

| substituent | molecule | product | bond dissociation enthalpy (kJ/mol) |
| --- | --- | --- | --- |
| acetoxy | CC(=O)OCOC(=O)C(N)C(C)(C)C | CC(=O)OCOC(=O)C([NH])C(C)(C)C + [H] | 418.5 |
| methylthio | CSCOC(=O)C(N)C(C)(C)C | CSCOC(=O)C([NH])C(C)(C)C + [H] | 420.0 |
| acetyl | CC(=O)COC(=O)C(N)C(C)(C)C | CC(=O)COC(=O)C([NH])C(C)(C)C + [H] | 420.6 |
| methylsulfonyl | CC(C)(C)C(N)C(=O)OCS(C)(=O)=O | CC(C)(C)C([NH])C(=O)OCS(C)(=O)=O + [H] | 420.6 |
| isopropyl | CC(C)COC(=O)C(N)C(C)(C)C | CC(C)COC(=O)C([NH])C(C)(C)C + [H] | 421.3 |
| aminomethyl | CC(C)(C)C(N)C(=O)OCCN | CC(C)(C)C([NH])C(=O)OCCN + [H] | 421.7 |
| tert-butyl | CC(C)(C)COC(=O)C(N)C(C)(C)C | CC(C)(C)COC(=O)C([NH])C(C)(C)C + [H] | 421.7 |
| cyclopropyl | CC(C)(C)C(N)C(=O)OCC1CC1 | CC(C)(C)C([NH])C(=O)OCC1CC1 + [H] | 421.8 |
| methyl | CCOC(=O)C(N)C(C)(C)C | CCOC(=O)C([NH])C(C)(C)C + [H] | 422.0 |
| H | COC(=O)C(N)C(C)(C)C | COC(=O)C([NH])C(C)(C)C + [H] | 422.3 |
| hydroxymethyl | CC(C)(C)C(N)C(=O)OCCO | CC(C)(C)C([NH])C(=O)OCCO + [H] | 422.4 |
| fluoro | CC(C)(C)C(N)C(=O)OCF | CC(C)(C)C([NH])C(=O)OCF + [H] | 422.9 |
| acetamido | CC(=O)NCOC(=O)C(N)C(C)(C)C | CC(=O)NCOC(=O)C([NH])C(C)(C)C + [H] | 423.0 |
| trifluoromethyl | CC(C)(C)C(N)C(=O)OCC(F)(F)F | CC(C)(C)C([NH])C(=O)OCC(F)(F)F + [H] | 423.0 |
| cyano | CC(C)(C)C(N)C(=O)OCC#N | CC(C)(C)C([NH])C(=O)OCC#N + [H] | 423.5 |
| nitro | CC(C)(C)C(N)C(=O)OC[N+](=O)[O-] | CC(C)(C)C([NH])C(=O)OC[N+](=O)[O-] + [H] | 423.8 |
| carbamoyl | CC(C)(C)C(N)C(=O)OCC(N)=O | CC(C)(C)C([NH])C(=O)OCC(N)=O + [H] | 424.7 |
| formyl | CC(C)(C)C(N)C(=O)OCC=O | CC(C)(C)C([NH])C(=O)OCC=O + [H] | 425.2 |
| methoxycarbonyl | COC(=O)COC(=O)C(N)C(C)(C)C | COC(=O)COC(=O)C([NH])C(C)(C)C + [H] | 425.5 |
| bromo | CC(C)(C)C(N)C(=O)OCBr | CC(C)(C)C([NH])C(=O)OCBr + [H] | 432.5 |

| substituent | molecule | product | bond dissociation enthalpy (kJ/mol) |
| --- | --- | --- | --- |
| vinyl | C=CCCC(C=C)CN | [CH2]CC=C + C=C[CH]CN | 317.9 |
| trimethylsilyl | C=CCCC(CN)[Si](C)(C)C | [CH2]CC=C + C[Si](C)(C)[CH]CN | 350.9 |
| aminomethyl | C=CCCC(CN)CN | [CH2]CC=C + NC[CH]CN | 368.7 |
| H | C=CCCCCN | [CH2]CC=C + [CH2]CN | 373.5 |
| trifluoromethyl | C=CCCC(CN)C(F)(F)F | [CH2]CC=C + NC[CH]C(F)(F)F | 377.7 |
| fluoro | C=CCCC(F)CN | [CH2]CC=C + NC[CH]F | 386.4 |